Calculated geometry (gas phase, Å, at the energy minimum)

**N#Cc1cc(N)ccc1O/C=N/[C@@H]1COCS1, C11H11N3O2S**

Rotational constants (GHz): 0.847, 0.227, 0.203

28
N#Cc1cc(N)ccc1O/C=N/[C@@H]1COCS1 C11H11N3O2S
O 0.94 1.64 -0.66
C 0.62 -2.21 -3.94
H 2.14 0.30 3.49
H -1.14 -3.21 -2.36
H 1.57 -1.92 -4.37
H -1.79 1.94 2.97
C -0.83 1.63 2.57
N -0.36 -0.17 -1.20
H -0.26 -2.67 -0.89
N -0.08 0.98 4.78
N -2.42 2.80 -0.32
H 0.17 -3.02 -4.52
H 2.57 0.59 1.07
C 1.62 0.88 1.50
S -0.56 -0.79 -3.95
C 1.37 0.72 2.85
C -1.59 2.35 0.36
C 0.14 1.09 3.41
C 0.65 1.42 0.67
H -1.05 0.91 5.04
C -0.94 -1.06 -2.18
C -0.58 1.80 1.21
O 0.81 -2.58 -2.61
C 0.37 0.79 -1.56
C -0.43 -2.48 -1.95
H 0.64 1.06 -2.57
H -2.03 -1.02 -2.07
H 0.47 0.27 5.23

**O=C(O[C@@H]1CCOC1)[C@@H]1CCCOC1, C10H16O4**

Rotational constants (GHz): 1.673, 0.329, 0.306

30
O=C(O[C@@H]1CCOC1)[C@@H]1CCCOC1 C10H16O4
H -1.74 0.45 -0.75
C -1.22 2.50 -2.56
O 1.93 -2.25 2.73
C -0.26 1.77 0.03
H 0.55 -2.99 -0.03
H -2.30 2.37 -2.47
H -0.45 1.47 1.05
H 2.01 -0.83 1.21
H 2.70 -2.43 0.84
H -0.88 0.43 -3.09
H 0.56 1.28 -2.58
C -0.51 1.17 -2.38
C -0.69 0.67 -0.95
C 0.59 -2.27 3.19
C 0.50 -2.33 0.83
H -1.31 4.41 -1.53
H 0.31 3.69 -1.61
O 1.04 -0.97 -1.36
C 0.12 -0.57 -0.68
O -0.28 -1.17 0.45
H 0.01 -4.01 2.07
H 0.82 1.96 -0.10
H 0.22 -1.26 3.36
C -0.76 3.48 -1.49
H -1.02 2.92 -3.54
C 1.89 -1.91 1.35
C -0.17 -2.94 2.05
H -1.24 -2.76 2.05
H 0.56 -2.82 4.12
O -0.98 2.96 -0.19

**O=C(O[C@@H]1CCOC1)[C@H]1CCCOC1, C10H16O4**

Rotational constants (GHz): 1.765, 0.318, 0.299

30
O=C(O[C@@H]1CCOC1)[C@H]1CCCOC1 C10H16O4
H 0.43 -1.97 0.63
H -1.96 1.85 -1.46
H -1.81 1.98 2.36
H 2.26 -3.52 -0.45
H 0.96 -0.50 1.45
H -0.91 3.42 0.57
O 2.93 -1.90 -1.54
C 2.95 -2.67 -0.35
H -2.34 -0.10 0.66
C -2.85 0.76 0.23
C -1.89 2.97 0.43
C 2.57 -1.83 0.86
O -0.46 1.16 -0.23
H 1.69 -0.89 -2.77
H -3.08 3.23 2.27
C 1.20 -1.19 0.64
O -3.50 1.52 1.24
H 3.96 -3.06 -0.26
H -3.60 0.42 -0.48
H -2.55 3.68 -0.06
C -1.80 1.69 -0.40
C 1.63 -1.40 -1.81
C -0.19 0.08 -0.98
C 1.18 -0.45 -0.70
H 3.33 -1.05 0.99
C -2.55 2.46 1.71
H 0.92 -2.23 -1.90
O -0.99 -0.41 -1.75
H 2.57 -2.45 1.75
H 1.88 0.39 -0.65